# Bonds broken and formed (calculated, isolated molecules, 298.15 K, bond dissociation enthalpies in kcal/mol, machine-learned potential, ±0.5 kcal/mol)

N#CN1CCCC1 + hydrogen bromide (Br) -> N#CN1CCC(Br)C1 + hydrogen ([H][H]); broken C-H in N#CN1CCCC1 98.2, Br-H in hydrogen bromide (Br) 87.2; formed C-Br in N#CN1CCC(Br)C1 68.4, H-H in hydrogen ([H][H]) 104.1; ΔH 185.4 - 172.5 = 12.9 kcal/mol